Computed positions (Å), relaxed positions (Å), forces (eV/Å, ±0.009) and work on the way back, half of force times distance (eV), a distorted molecule. Atoms in the order of the SMILES, hydrogens last

**OB(O)CCc1ccco1**

19
positions, relaxed positions, forces, work
O -1.996 0.612 -0.293 -1.982 0.592 -0.284 0.862 -0.982 -0.986 0.011
B -1.684 -0.333 -1.307 -1.705 -0.314 -1.266 -2.637 1.498 1.658 0.076
O -2.764 -0.762 -2.041 -2.745 -0.749 -2.034 1.275 -0.263 -0.220 0.010
C -0.309 -0.913 -1.536 -0.274 -0.908 -1.571 1.790 0.756 -1.547 0.060
C 0.905 -0.033 -1.126 0.934 -0.063 -1.143 0.801 -1.834 -0.986 0.048
C 0.958 0.162 0.309 0.991 0.187 0.321 0.589 2.713 2.551 0.059
C 0.982 1.358 1.098 0.977 1.316 1.082 -0.207 -4.134 -1.700 0.101
C 1.028 0.876 2.418 1.030 0.889 2.451 0.059 3.560 3.184 0.076
C 1.058 -0.444 2.430 1.066 -0.462 2.415 0.069 -1.623 -0.802 0.021
O 1.035 -0.912 1.140 1.040 -0.910 1.129 -0.239 0.071 -0.340 0.001
H -1.208 0.811 0.240 -1.212 0.833 0.239 -0.401 0.016 -0.197 0.001
H -3.564 -0.351 -1.753 -3.575 -0.364 -1.745 -0.654 0.374 0.299 0.002
H -0.217 -1.867 -1.085 -0.210 -1.885 -1.081 0.062 -0.991 0.641 0.010
H -0.208 -1.108 -2.608 -0.207 -1.117 -2.640 -0.077 -0.080 0.012 0.000
H 0.928 0.920 -1.623 0.918 0.909 -1.637 -0.292 0.463 -0.121 0.000
H 1.855 -0.548 -1.472 1.857 -0.558 -1.450 -0.966 0.411 0.411 0.002
H 0.957 2.322 0.713 0.952 2.324 0.708 -0.043 1.422 -0.379 0.002
H 1.038 1.551 3.352 1.039 1.505 3.332 -0.007 -1.374 -1.676 0.048
H 1.089 -1.205 3.180 1.105 -1.220 3.175 0.018 -0.004 0.197 0.000

Sum of the work: 0.528 eV. Energy above the relaxed shape: 0.543 eV